# Electron affinities of radicals, calculated (isolated molecules, 298.15 K, ±0.02 eV)

radical	anion	electron affinity (eV)
[CH2]C(=O)OOCOc1ccccc1	[CH2-]C(=O)OOCOc1ccccc1	2.330
[CH2]S(=O)(=O)c1cccc(OC)c1Br	[CH2-]S(=O)(=O)c1cccc(OC)c1Br	2.458
CC=Cc1cccc(C([NH])=O)c1	CC=Cc1cccc(C([NH-])=O)c1	3.068